**Enthalpies of isomers, computed (gas phase, 298.15 K)**

**C12H19N3O2 (±1.1 kJ/mol)**

isomer,relative enthalpy (kJ/mol)
CO[C@@H]1C[C@@H](CN)[C@@]2(C#CC=O)N[C@@]12N(C)C,0.5
CO[C@@H]1C[C@@H](CN)[C@]2(C#CC=O)N[C@]12N(C)C,2.8
CO[C@@H]1C[C@H](CN)[C@@]2(C#CC=O)N[C@@]12N(C)C,0.0

**C4H5F3OS (±0.8 kJ/mol)**

isomer,relative enthalpy (kJ/mol)
FC(F)(F)O/C=C/CS,1.7
FC(F)(F)O/C=C\CS,0.0

**C8H9N5 (±2 kJ/mol)**

isomer,relative enthalpy (kJ/mol)
CN(C)c1cc2nccnc2nn1,160.6
c1cnc(NCc2c[nH]cn2)nc1,0.0
CN(C)c1nnc2cnccc2n1,122.5
CN(c1ccnnn1)c1ccc[nH]1,223.7
c1ccc(CNc2c[nH]nn2)nc1,129.7
CN(c1ccccc1)c1nnn[nH]1,153.7